Reaction enthalpies from bond strengths (computed, gas phase, 298.15 K, bond dissociation enthalpies in kcal/mol, ±0.6 kcal/mol)

CS(=O)(=O)c1cccc(NCCl)c1 + methane (C) → chloromethane (CCl) + CNc1cccc(S(C)(=O)=O)c1; broken Cl-C in CS(=O)(=O)c1cccc(NCCl)c1 78.5, C-H in methane (C) 104.7; formed Cl-C in chloromethane (CCl) 83.6, C-H in CNc1cccc(S(C)(=O)=O)c1 92.0; ΔH 183.2 - 175.6 = 7.6 kcal/mol

CSC1CC(C(F)(F)F)OC1=O + hydrogen fluoride (F) → O=C1OC(C(F)(F)F)CC1F + methanethiol (CS); broken C-S in CSC1CC(C(F)(F)F)OC1=O 67.4, F-H in hydrogen fluoride (F) 136.3; formed C-F in O=C1OC(C(F)(F)F)CC1F 102.8, S-H in methanethiol (CS) 86.1; ΔH 203.7 - 188.9 = 14.8 kcal/mol

CCC(Cl)C=O + hydrogen fluoride (F) → CCC(Cl)C(=O)F + hydrogen ([H][H]); broken C-H in CCC(Cl)C=O 89.9, F-H in hydrogen fluoride (F) 136.3; formed C-F in CCC(Cl)C(=O)F 118.8, H-H in hydrogen ([H][H]) 104.1; ΔH 226.2 - 222.9 = 3.3 kcal/mol